**Calculated conformers (isolated molecules, atoms numbered as in the SMILES, hydrogens last, ±0.4 kJ/mol)**

**N[C@H](C(=O)N1CC[C@@H]2CSCC[C@H]2C1)c1c[nH]c(/C=N\O)n1**

{"conformer": "1", "shape": "H23-N1-C2-C3 36°; N1-C2-C3-O4 -28°; C2-C3-N5-C6 -176°; N1-C2-C15-C16 -3°; N17-C18-C19-N20 0°; C7 on C8 equatorial; C14 on C13 equatorial; hydrogen bond N17-H···O21 2.09 Å", "energy_above_the_lowest_kj_per_mol": 0.0}
{"conformer": "2", "shape": "H23-N1-C2-C3 178°; N1-C2-C3-O4 -100°; C2-C3-N5-C6 -16°; N1-C2-C15-C16 116°; N17-C18-C19-N20 -1°; C7 on C8 equatorial; C14 on C13 equatorial; hydrogen bond N17-H···O21 2.08 Å", "energy_above_the_lowest_kj_per_mol": 8.4}
{"conformer": "3", "shape": "H23-N1-C2-C3 -80°; N1-C2-C3-O4 122°; C2-C3-N5-C6 175°; N1-C2-C15-C16 155°; N17-C18-C19-N20 0°; C7 on C8 equatorial; C14 on C13 equatorial; hydrogen bond N17-H···O21 2.07 Å", "energy_above_the_lowest_kj_per_mol": 11.6}
{"conformer": "4", "shape": "H23-N1-C2-C3 168°; N1-C2-C3-O4 -49°; C2-C3-N5-C6 -16°; N1-C2-C15-C16 93°; N17-C18-C19-N20 0°; C7 on C8 equatorial; C14 on C13 equatorial; hydrogen bond N17-H···O21 2.08 Å", "energy_above_the_lowest_kj_per_mol": 12.2}

**O=C(O)c1cccc(S/C=N/O)c1**

{"conformer": "1", "shape": "O1-C2-O3-H14 0°; O1-C2-C4-C5 0°; C7-C8-S9-C10 -101°; C8-S9-C10-N11 1°; C10-N11-O12-H19 -180°", "energy_above_the_lowest_kj_per_mol": 0.0}
{"conformer": "2", "shape": "O1-C2-O3-H14 0°; O1-C2-C4-C5 -1°; C7-C8-S9-C10 -142°; C8-S9-C10-N11 -146°; C10-N11-O12-H19 -177°", "energy_above_the_lowest_kj_per_mol": 0.2}
{"conformer": "3", "shape": "O1-C2-O3-H14 0°; O1-C2-C4-C5 0°; C7-C8-S9-C10 40°; C8-S9-C10-N11 -149°; C10-N11-O12-H19 -179°", "energy_above_the_lowest_kj_per_mol": 0.4}
{"conformer": "4", "shape": "O1-C2-O3-H14 0°; O1-C2-C4-C5 -180°; C7-C8-S9-C10 -92°; C8-S9-C10-N11 0°; C10-N11-O12-H19 179°", "energy_above_the_lowest_kj_per_mol": 0.5}
{"conformer": "5", "shape": "O1-C2-O3-H14 0°; O1-C2-C4-C5 179°; C7-C8-S9-C10 -39°; C8-S9-C10-N11 146°; C10-N11-O12-H19 178°", "energy_above_the_lowest_kj_per_mol": 0.7}

**O=C(O)c1cccc(S/C=N\O)c1**

{"conformer": "1", "shape": "O1-C2-O3-H14 0°; O1-C2-C4-C5 1°; C7-C8-S9-C10 -129°; C8-S9-C10-N11 -175°; C10-N11-O12-H19 179°", "energy_above_the_lowest_kj_per_mol": 0.0}
{"conformer": "2", "shape": "O1-C2-O3-H14 0°; O1-C2-C4-C5 0°; C7-C8-S9-C10 55°; C8-S9-C10-N11 -174°; C10-N11-O12-H19 179°", "energy_above_the_lowest_kj_per_mol": 0.3}
{"conformer": "3", "shape": "O1-C2-O3-H14 0°; O1-C2-C4-C5 0°; C7-C8-S9-C10 -90°; C8-S9-C10-N11 179°; C10-N11-O12-H19 -180°", "energy_above_the_lowest_kj_per_mol": 1.3}
{"conformer": "4", "shape": "O1-C2-O3-H14 0°; O1-C2-C4-C5 -179°; C7-C8-S9-C10 94°; C8-S9-C10-N11 -178°; C10-N11-O12-H19 179°", "energy_above_the_lowest_kj_per_mol": 1.9}
{"conformer": "5", "shape": "O1-C2-O3-H14 0°; O1-C2-C4-C5 180°; C7-C8-S9-C10 149°; C8-S9-C10-N11 -44°; C10-N11-O12-H19 -180°", "energy_above_the_lowest_kj_per_mol": 14.4}